## Calculated conformers of O[C@H]([C@H]1CC[C@H]2CCCC[C@@H]2C1)[C@H]1CCCN1 (gas phase, atoms numbered as in the SMILES, hydrogens last, machine-learned potential, ±0.4 kJ/mol)

conformer: shape, ΔE (kJ/mol)
- 1: H18-O1-C2-C3 159°; O1-C2-C3-C4 179°; O1-C2-C13-C14 -146°; hydrogen bond O1-H···N17 1.98 Å, 0.0
- 2: H18-O1-C2-C3 63°; O1-C2-C3-C4 -55°; O1-C2-C13-C14 -169°, 4.4
- 3: H18-O1-C2-C3 161°; O1-C2-C3-C4 163°; O1-C2-C13-C14 -176°; hydrogen bond O1-H···N17 2.20 Å, 4.5
- 4: H18-O1-C2-C3 -59°; O1-C2-C3-C4 167°; O1-C2-C13-C14 -177°, 10.9
- 5: H18-O1-C2-C3 56°; O1-C2-C3-C4 162°; O1-C2-C13-C14 -176°, 13.3